# Calculated isomers (isolated molecules, 298.15 K)

## C4H7NOS (±0.7 kJ/mol)

{"isomer": "S/C=N/C[C@H]1CO1", "relative_enthalpy_kj_per_mol": 0}
{"isomer": "S/C=N\\C[C@H]1CO1", "relative_enthalpy_kj_per_mol": 2}

## C18H31FN2O2 (±1.4 kJ/mol)

{"isomer": "F[C@H]1CC[C@]2(OCN3CCCO[C@H]4CCN[C@H]4C3)CCC[C@H]2C1", "relative_enthalpy_kj_per_mol": 0}
{"isomer": "F[C@H]1CC[C@]2(OCN3CCCO[C@@H]4CCN[C@H]4C3)CCC[C@H]2C1", "relative_enthalpy_kj_per_mol": 4}
{"isomer": "F[C@H]1CC[C@@]2(OCN3CCCO[C@H]4CCN[C@H]4C3)CCC[C@H]2C1", "relative_enthalpy_kj_per_mol": 5}
{"isomer": "F[C@H]1CC[C@]2(OCN3CCCO[C@H]4CCN[C@@H]4C3)CCC[C@H]2C1", "relative_enthalpy_kj_per_mol": 6}

## C7H10O3 (±0.8 kJ/mol)

{"isomer": "C=CCC(=O)[C@H](O)[C@H]1CO1", "relative_enthalpy_kj_per_mol": 0}
{"isomer": "C=CCC(=O)[C@H](O)[C@@H]1CO1", "relative_enthalpy_kj_per_mol": 4}

## C17H20FN5O (±1.4 kJ/mol)

{"isomer": "CN(c1noc(F)n1)c1ccnn1C#C[C@H]1CC[C@H]2CCCC[C@@H]21", "relative_enthalpy_kj_per_mol": 0}
{"isomer": "CN(c1noc(F)n1)c1ccnn1C#C[C@H]1CC[C@H]2CCCC[C@H]21", "relative_enthalpy_kj_per_mol": 2}
{"isomer": "CN(c1noc(F)n1)c1ccnn1C#C[C@H]1CC[C@@H]2CCCC[C@@H]21", "relative_enthalpy_kj_per_mol": 7}
{"isomer": "CN(c1noc(F)n1)c1ccnn1C#C[C@H]1CC[C@@H]2CCCC[C@H]21", "relative_enthalpy_kj_per_mol": 25}

## C11H16O (±0.9 kJ/mol)

{"isomer": "C#CCC(=O)/C=C/CC(C)(C)C", "relative_enthalpy_kj_per_mol": 0}
{"isomer": "C#CCC(=O)/C=C\\CC(C)(C)C", "relative_enthalpy_kj_per_mol": 10}

## C5H6O4 (±1.7 kJ/mol)

{"isomer": "O=C(O)[C@H]1CCOC1=O", "relative_enthalpy_kj_per_mol": 0}
{"isomer": "O=C1C[C@H](C(=O)O)CO1", "relative_enthalpy_kj_per_mol": 0}
{"isomer": "CC(=O)O/C=C/C(=O)O", "relative_enthalpy_kj_per_mol": 43}
{"isomer": "CC(=O)OC(=O)C(C)=O", "relative_enthalpy_kj_per_mol": 53}
{"isomer": "O=C(O)C[C@H]1COC1=O", "relative_enthalpy_kj_per_mol": 56}
{"isomer": "C=COC(=O)CC(=O)O", "relative_enthalpy_kj_per_mol": 69}
{"isomer": "CC(=O)O[C@H]1COC1=O", "relative_enthalpy_kj_per_mol": 106}
{"isomer": "COC(=O)C(=O)CC=O", "relative_enthalpy_kj_per_mol": 135}
{"isomer": "O=C/C=C/OCC(=O)O", "relative_enthalpy_kj_per_mol": 144}
{"isomer": "CC(=O)[C@H]1O[C@@H]1C(=O)O", "relative_enthalpy_kj_per_mol": 154}
{"isomer": "O=C(O)C(=O)C[C@H]1CO1", "relative_enthalpy_kj_per_mol": 176}
{"isomer": "CC(=O)OC(=C=O)CO", "relative_enthalpy_kj_per_mol": 196}

## C8H12O2 (±0.8 kJ/mol)

{"isomer": "CC/C=C/C=C\\OC(C)=O", "relative_enthalpy_kj_per_mol": 0}
{"isomer": "CC/C=C/C=C/OC(C)=O", "relative_enthalpy_kj_per_mol": 1}
{"isomer": "CC/C=C\\C=C/OC(C)=O", "relative_enthalpy_kj_per_mol": 5}
{"isomer": "CC/C=C\\C=C\\OC(C)=O", "relative_enthalpy_kj_per_mol": 6}

## C15H25N2O4PS (±1.4 kJ/mol)

{"isomer": "CC(=O)c1ccc(S(=O)(=O)[C@H]2CN(C)C[C@H](CN)[C@@H]2P(C)C)o1", "relative_enthalpy_kj_per_mol": 0}
{"isomer": "CC(=O)c1ccc(S(=O)(=O)[C@H]2CN(C)C[C@H](CN)[C@H]2P(C)C)o1", "relative_enthalpy_kj_per_mol": 15}
{"isomer": "CC(=O)c1ccc(S(=O)(=O)[C@H]2CN(C)C[C@@H](CN)[C@H]2P(C)C)o1", "relative_enthalpy_kj_per_mol": 22}